Conformers (calculated, isolated molecules, atoms numbered as in the SMILES, hydrogens last, ±0.1 kcal/mol)

N#C[C@](N)(Cc1ccc(N)cc1)[C@@H]1CO1

| conformer | shape | relative energy (kcal/mol) |
| --- | --- | --- |
| 1 | C2-C3-N4-H16 58°; C2-C3-C5-C6 67°; C3-C5-C6-C7 94°; C8-C9-N10-H22 157°; C2-C3-C13-C14 19° | 0.00 |
| 2 | C2-C3-N4-H16 -57°; C2-C3-C5-C6 -63°; C3-C5-C6-C7 -95°; C8-C9-N10-H22 27°; C2-C3-C13-C14 20° | 0.48 |
| 3 | C2-C3-N4-H16 172°; C2-C3-C5-C6 69°; C3-C5-C6-C7 -83°; C8-C9-N10-H22 27°; C2-C3-C13-C14 -91° | 0.94 |
| 4 | C2-C3-N4-H16 -66°; C2-C3-C5-C6 -62°; C3-C5-C6-C7 -94°; C8-C9-N10-H22 157°; C2-C3-C13-C14 -94° | 1.52 |
| 5 | C2-C3-N4-H16 44°; C2-C3-C5-C6 67°; C3-C5-C6-C7 97°; C8-C9-N10-H22 27°; C2-C3-C13-C14 -113° | 1.75 |

CS(=O)(=O)[C@H](Cc1cccnc1)[C@H]1O[C@H]2CN(C(N)=O)[C@H]2S1

| conformer | shape | relative energy (kcal/mol) |
| --- | --- | --- |
| 1 | C1-S2-C5-C6 57°; S2-C5-C6-C7 151°; C5-C6-C7-C8 -65°; S2-C5-C13-O14 76°; C16-N17-C18-N19 -167° | 0.00 |
| 2 | C1-S2-C5-C6 58°; S2-C5-C6-C7 167°; C5-C6-C7-C8 114°; S2-C5-C13-O14 88°; C16-N17-C18-N19 -165° | 1.40 |
| 3 | C1-S2-C5-C6 -165°; S2-C5-C6-C7 174°; C5-C6-C7-C8 -62°; S2-C5-C13-O14 100°; C16-N17-C18-N19 40° | 2.16 |
| 4 | C1-S2-C5-C6 -88°; S2-C5-C6-C7 69°; C5-C6-C7-C8 -109°; S2-C5-C13-O14 77°; C16-N17-C18-N19 -160° | 2.17 |
| 5 | C1-S2-C5-C6 51°; S2-C5-C6-C7 146°; C5-C6-C7-C8 -63°; S2-C5-C13-O14 165°; C16-N17-C18-N19 -160° | 2.84 |

CS(=O)(=O)[C@H](Cc1cccnc1)[C@H]1O[C@H]2CN(C(N)=O)[C@@H]2S1

| conformer | shape | relative energy (kcal/mol) |
| --- | --- | --- |
| 1 | C1-S2-C5-C6 61°; S2-C5-C6-C7 168°; C5-C6-C7-C8 -66°; S2-C5-C13-O14 90°; C16-N17-C18-N19 156° | 0.00 |
| 2 | C1-S2-C5-C6 -89°; S2-C5-C6-C7 67°; C5-C6-C7-C8 -107°; S2-C5-C13-O14 75°; C16-N17-C18-N19 156° | 0.26 |
| 3 | C1-S2-C5-C6 65°; S2-C5-C6-C7 175°; C5-C6-C7-C8 125°; S2-C5-C13-O14 96°; C16-N17-C18-N19 155° | 0.62 |
| 4 | C1-S2-C5-C6 -88°; S2-C5-C6-C7 67°; C5-C6-C7-C8 -107°; S2-C5-C13-O14 74°; C16-N17-C18-N19 -48° | 0.78 |
| 5 | C1-S2-C5-C6 -155°; S2-C5-C6-C7 172°; C5-C6-C7-C8 -73°; S2-C5-C13-O14 -50°; C16-N17-C18-N19 156° | 1.17 |

O=C(O)N[C@H](C(=O)O)c1ccco1

| conformer | shape | relative energy (kcal/mol) |
| --- | --- | --- |
| 1 | O1-C2-O3-H14 1°; O1-C2-N4-C5 -15°; C2-N4-C5-C6 -71°; N4-C5-C6-O7 -12°; C5-C6-O8-H17 179° | 0.00 |
| 2 | O1-C2-O3-H14 1°; O1-C2-N4-C5 -13°; C2-N4-C5-C6 -65°; N4-C5-C6-O7 -27°; C5-C6-O8-H17 179° | 0.52 |
| 3 | O1-C2-O3-H14 0°; O1-C2-N4-C5 -12°; C2-N4-C5-C6 -65°; N4-C5-C6-O7 162°; C5-C6-O8-H17 -180° | 1.20 |
| 4 | O1-C2-O3-H14 0°; O1-C2-N4-C5 -175°; C2-N4-C5-C6 -163°; N4-C5-C6-O7 -11°; C5-C6-O8-H17 178° | 1.48 |
| 5 | O1-C2-O3-H14 0°; O1-C2-N4-C5 167°; C2-N4-C5-C6 -64°; N4-C5-C6-O7 -27°; C5-C6-O8-H17 178° | 2.31 |